Calculated positions (Å), relaxed molecules. Atoms in the order of the SMILES, hydrogens last

C=C/C=C(/C(=O)COC)c1ccco1

{"atoms": ["C", "C", "C", "C", "C", "O", "C", "O", "C", "C", "C", "C", "C", "O", "H", "H", "H", "H", "H", "H", "H", "H", "H", "H", "H", "H"],
 "positions": [[3.614, -0.154, -0.117], [2.411, -0.049, 0.467], [1.211, -0.48, -0.22], [-0.073, -0.433, 0.221], [-1.12, -1.099, -0.602], [-2.197, -1.42, -0.138], [-0.843, -1.44, -2.07], [-0.219, -0.427, -2.818], [-1.031, 0.727, -2.918], [-0.51, 0.18, 1.469], [-1.607, 0.008, 2.265], [-1.474, 0.931, 3.346], [-0.316, 1.601, 3.13], [0.287, 1.163, 1.996], [4.515, 0.15, 0.393], [3.715, -0.544, -1.122], [2.326, 0.351, 1.465], [1.38, -0.908, -1.199], [-1.816, -1.706, -2.493], [-0.195, -2.315, -2.117], [-0.504, 1.434, -3.55], [-1.998, 0.483, -3.367], [-1.202, 1.18, -1.936], [-2.399, -0.694, 2.088], [-2.151, 1.076, 4.168], [0.195, 2.384, 3.658]]}

O=C(CF)CCl

{"atoms": ["O", "C", "C", "F", "C", "Cl", "H", "H", "H", "H"],
 "positions": [[-1.759, 0.416, 0.548], [-0.65, 0.151, 0.152], [0.382, 1.248, -0.014], [1.345, 0.881, -0.933], [-0.228, -1.267, -0.157], [1.048, -1.737, 0.995], [-0.117, 2.151, -0.359], [0.866, 1.433, 0.944], [-1.076, -1.928, -0.021], [0.189, -1.349, -1.156]]}